**Computed isomers of C5H9NO5 (isolated molecules, 298.15 K, machine-learned potential, ±2 kJ/mol)**

isomer: ΔH relative to the lowest isomer listed (kJ/mol)
- CC(=O)NC(O)(O)CC(=O)O: 0.0
- COC(=O)CC(O)(O)C(N)=O: 50.0
- COC(=O)[C@](N)(O)CC(=O)O: 67.0
- CC(=O)CCC(O)(O)[N+](=O)[O-]: 361.1